Reaction enthalpies from bond strengths, computed (isolated molecules, 298.15 K, bond dissociation enthalpies in kJ/mol, machine-learned potential, ±2 kJ/mol)

CC(N=O)c1ccco1 + hydrogen fluoride (F) -> CC(F)N=O + furan (c1ccoc1); broken C-C in CC(N=O)c1ccco1 334, F-H in hydrogen fluoride (F) 570; formed C-F in CC(F)N=O 348, C-H in furan (c1ccoc1) 502; ΔH 904 - 850 = 54 kJ/mol